Acidities, calculated (isolated molecules, 298.15 K, ±0.02 eV)

O=[N+]([O-])c1ncccc1OCB(O)O

| ion formed | atom | deprotonation enthalpy (eV) |
| --- | --- | --- |
| O=[N+]([O-])c1ncccc1OCB([O-])O | O | 14.708 |

O=[N+]([O-])c1ncn[nH]1

| ion formed | atom | deprotonation enthalpy (eV) |
| --- | --- | --- |
| O=[N+]([O-])c1ncn[n-]1 | N | 14.004 |

O=[N+]([O-])c1nn[nH]n1

| ion formed | atom | deprotonation enthalpy (eV) |
| --- | --- | --- |
| O=[N+]([O-])c1nn[n-]n1 | N | 13.461 |

O=[N+]([O-])c1nnc(Cl)[nH]1

| ion formed | atom | deprotonation enthalpy (eV) |
| --- | --- | --- |
| O=[N+]([O-])c1nnc(Cl)[n-]1 | N | 13.391 |

O=[N+]([O-])c1nncc(B(O)O)c1Cl

| ion formed | atom | deprotonation enthalpy (eV) |
| --- | --- | --- |
| O=[N+]([O-])c1nncc(B([O-])O)c1Cl | O | 14.190 |